Enthalpies of isomers (calculated, gas phase, 298.15 K)

C6H12N2 (±0.008 eV)

isomer: relative enthalpy (eV)
- C/N=C(\N)CC1CC1: 0.000
- C/N=C(/N)CC1CC1: 0.080

C7H12N2O2 (±0.02 eV)

- C=C(C)CN(C=O)CC(N)=O: 0.428
- CC(=O)N/C=C\CNC(C)=O: 0.000
- C=C[C@@H](N/C=C/CC)[N+](=O)[O-]: 4.461
- CN(C)[C@@H]1CC(=O)N(C=O)C1: 0.567
- C=C(N)CO/C=C\NC(C)=O: 1.532

C7H8O2S (±0.02 eV)

- CC(=O)c1cscc1CO: 0.000
- O/C=C\OCc1cccs1: 1.199
- CC#CC#CCS(C)(=O)=O: 3.240
- Oc1oc(S)cc1C1CC1: 1.457

C7H14O5 (±0.01 eV)

- CC(=O)O[C@@H](O)[C@@H](O)CCCO: 0.039
- CC(=O)O[C@@H](O)[C@H](O)CCCO: 0.000

C12H17NO2 (±0.011 eV)

- COC/N=C(\CCc1ccccc1)OC: 0.000
- COC/N=C(/CCc1ccccc1)OC: 0.201

C10H12N2O (±0.02 eV)

- C(=N\[C@@H]1NCCO1)/c1ccccc1: 1.837
- CC(=O)Nc1cccc2c1NCC2: 0.351
- NC(=O)N1CCCc2ccccc21: 0.000
- O=C(c1ccccn1)[C@@H]1CCCN1: 1.321
- CN(C)c1cccc(C#N)c1CO: 1.774

C12H12O2 (±0.01 eV)

- O=C(/C=C/[C@@H]1CO1)Cc1ccccc1: 0.000
- O=C(/C=C\[C@@H]1CO1)Cc1ccccc1: 0.044

C11H12N4S (±0.011 eV)

- CSc1cnccc1/C=C\Nc1cnc[nH]1: 0.071
- CSc1cnccc1/C=C/Nc1cnc[nH]1: 0.000